# Vibrations, calculated (gas phase, harmonic)

## C#CCS[C@@H](N[C@@H]1CCOC1)c1ccccc1, C14H17NOS

Vibrational wavenumbers, cm⁻¹: 25, 29, 35, 42, 56, 73, 98, 125, 177, 194, 210, 220, 293, 311, 327, 354, 410, 433, 467, 493, 544, 619, 625, 643, 646, 670, 693, 712, 736, 754, 784, 806, 830, 847, 864, 891, 919, 936, 949, 960, 969, 979, 992, 1004, 1008, 1018, 1049, 1093, 1096, 1124, 1152, 1169, 1174, 1196, 1210, 1234, 1236, 1248, 1252, 1265, 1268, 1295, 1320, 1323, 1348, 1358, 1359, 1393, 1398, 1459, 1485, 1492, 1495, 1508, 1530, 1531, 1633, 1652, 2170, 2997, 2999, 3012, 3053, 3068, 3099, 3110, 3112, 3126, 3141, 3167, 3182, 3190, 3199, 3207, 3463, 3512
Zero-point energy: 741 kJ/mol
Entropy at 298.15 K (vibrations below 60 cm^-1 counted as 60): 554.1 J/(mol K)
Rotational constants (GHz): 0.504, 0.312, 0.241

## C#CCS[C@@]1(C#N)CC[C@@](Cl)(NC(=O)c2ccccc2)C1, C16H15ClN2OS

Vibrational wavenumbers, cm⁻¹: 15, 30, 37, 59, 68, 91, 104, 118, 132, 138, 166, 184, 192, 206, 262, 278, 314, 323, 346, 352, 374, 410, 415, 426, 463, 476, 480, 500, 521, 554, 597, 621, 624, 657, 669, 686, 697, 704, 724, 729, 809, 825, 864, 866, 877, 894, 911, 950, 964, 993, 997, 1001, 1014, 1017, 1046, 1067, 1080, 1092, 1102, 1137, 1167, 1176, 1180, 1199, 1218, 1237, 1264, 1274, 1278, 1302, 1313, 1331, 1352, 1357, 1378, 1458, 1481, 1482, 1485, 1501, 1519, 1541, 1630, 1652, 1748, 2177, 2280, 3056, 3064, 3068, 3098, 3108, 3126, 3144, 3176, 3179, 3188, 3198, 3206, 3212, 3453, 3628
Zero-point energy: 725 kJ/mol
Entropy at 298.15 K (vibrations below 60 cm^-1 counted as 60): 614.7 J/(mol K)
Rotational constants (GHz): 0.439, 0.187, 0.156

## C#CCSC1(NN)OCCCO1, C7H12N2O2S

Vibrational wavenumbers, cm⁻¹: 21, 74, 90, 123, 145, 178, 210, 234, 302, 311, 315, 358, 404, 411, 458, 477, 506, 512, 646, 649, 658, 719, 768, 805, 895, 906, 911, 937, 966, 975, 982, 999, 1055, 1096, 1131, 1171, 1176, 1192, 1248, 1252, 1260, 1282, 1329, 1334, 1382, 1414, 1423, 1478, 1481, 1496, 1507, 1518, 1685, 2179, 3026, 3038, 3054, 3075, 3108, 3125, 3128, 3129, 3463, 3465, 3562, 3581
Zero-point energy: 513 kJ/mol
Entropy at 298.15 K (vibrations below 60 cm^-1 counted as 60): 461.2 J/(mol K)
Rotational constants (GHz): 1.309, 0.570, 0.488

## C#CCS[C@@H]1CC[C@@H](Cc2nncs2)[C@@H]1B(O)O, C11H15BN2O2S2

Vibrational wavenumbers, cm⁻¹: 24, 26, 46, 48, 56, 74, 93, 126, 136, 164, 179, 212, 230, 280, 311, 323, 329, 348, 404, 457, 478, 493, 543, 554, 572, 595, 616, 624, 642, 650, 656, 664, 721, 724, 736, 774, 822, 830, 848, 888, 904, 912, 919, 942, 957, 993, 1007, 1038, 1042, 1052, 1058, 1089, 1110, 1151, 1183, 1185, 1201, 1230, 1241, 1252, 1258, 1275, 1277, 1300, 1318, 1332, 1347, 1356, 1392, 1408, 1416, 1442, 1462, 1485, 1488, 1500, 1504, 2168, 2988, 3026, 3051, 3056, 3060, 3068, 3079, 3097, 3104, 3115, 3116, 3245, 3455, 3805, 3850
Zero-point energy: 674 kJ/mol
Entropy at 298.15 K (vibrations below 60 cm^-1 counted as 60): 581.3 J/(mol K)
Rotational constants (GHz): 0.604, 0.207, 0.194

## C#CCS[C@@H]1CC[C@H](Cc2nncs2)[C@@H]1B(O)O, C11H15BN2O2S2

Vibrational wavenumbers, cm⁻¹: 19, 22, 37, 47, 61, 64, 78, 86, 106, 147, 163, 210, 228, 267, 283, 310, 320, 338, 398, 439, 450, 484, 525, 556, 598, 607, 615, 634, 656, 664, 665, 709, 748, 764, 772, 786, 815, 824, 858, 860, 901, 910, 930, 952, 972, 1002, 1014, 1036, 1040, 1084, 1090, 1109, 1119, 1148, 1170, 1185, 1217, 1235, 1246, 1266, 1270, 1284, 1286, 1300, 1314, 1324, 1343, 1366, 1396, 1421, 1433, 1448, 1476, 1476, 1492, 1510, 1514, 2182, 2989, 3017, 3032, 3046, 3049, 3057, 3065, 3100, 3101, 3118, 3140, 3244, 3462, 3641, 3840
Zero-point energy: 673 kJ/mol
Entropy at 298.15 K (vibrations below 60 cm^-1 counted as 60): 593.1 J/(mol K)
Rotational constants (GHz): 0.842, 0.149, 0.142

## C#CCS[C@@H]1CC[C@H](Cc2nncs2)[C@H]1B(O)O, C11H15BN2O2S2

Vibrational wavenumbers, cm⁻¹: 14, 16, 33, 51, 62, 82, 98, 108, 134, 170, 175, 214, 246, 267, 309, 325, 329, 331, 377, 408, 484, 508, 524, 557, 582, 612, 625, 645, 647, 650, 667, 670, 700, 717, 756, 783, 824, 828, 880, 889, 898, 911, 931, 943, 966, 981, 1024, 1032, 1039, 1060, 1067, 1091, 1108, 1142, 1159, 1198, 1209, 1216, 1239, 1261, 1266, 1287, 1297, 1307, 1326, 1338, 1352, 1367, 1385, 1390, 1430, 1448, 1468, 1480, 1491, 1502, 1503, 2174, 3010, 3041, 3047, 3048, 3053, 3056, 3097, 3101, 3104, 3106, 3108, 3248, 3464, 3835, 3851
Zero-point energy: 674 kJ/mol
Entropy at 298.15 K (vibrations below 60 cm^-1 counted as 60): 580.8 J/(mol K)
Rotational constants (GHz): 0.561, 0.243, 0.216